A distorted molecule, computed forces (kcal/mol/Å, ±0.2) and positions (Å). Atoms in the order of the SMILES, hydrogens last

**Nc1cc(-c2ccc(F)cc2)no1**

Energy above the relaxed shape: 138.7 kcal/mol

atom	Fx (kcal/mol/Å)	Fy (kcal/mol/Å)	Fz (kcal/mol/Å)	x (Å)	y (Å)	z (Å)
N1	212.1	-110.2	-124.0	2.796	-3.173	-0.257
C2	-178.7	224.1	100.9	1.952	-2.333	-0.052
C3	-74.9	-127.2	192.5	1.571	-1.073	-0.582
C4	-41.7	84.2	-95.5	0.439	-0.802	0.389
C5	38.5	-72.0	73.4	-0.548	0.426	0.125
C6	6.5	113.8	-176.6	-1.372	0.644	1.216
C7	-45.7	124.7	-18.9	-2.279	1.677	1.079
C8	191.1	-241.0	-45.2	-2.246	2.637	0.021
F9	-129.0	160.4	-7.8	-2.892	3.592	-0.272
C10	-212.0	260.3	-5.9	-1.274	2.238	-1.146
C11	186.6	-199.6	-14.3	-0.538	1.286	-0.980
N12	44.8	35.7	-20.2	0.150	-1.674	1.312
O13	23.7	-68.9	-38.0	1.303	-2.448	1.237
H14	-45.7	-12.3	9.2	3.636	-2.827	-0.821
H15	1.2	-39.7	58.5	3.257	-3.686	0.407
H16	31.7	62.9	-118.3	1.830	-0.669	-1.411
H17	-8.3	-117.9	147.4	-1.528	0.103	1.958
H18	0.8	-28.2	14.9	-2.947	2.129	1.818
H19	13.8	-47.3	54.7	-1.372	2.984	-2.099
H20	-15.0	-2.1	13.1	0.226	1.065	-1.763